# Conformers of CN(C)[C@]12NCC[C@@H]1CCS2, computed (gas phase, atoms numbered as in the SMILES, hydrogens last, ±0.004 eV)

| conformer | shape | relative energy (eV) |
| --- | --- | --- |
| 1 | C1-N2-C4-N5 -66° | 0.000 |
| 2 | C1-N2-C4-N5 163° | 0.105 |
| 3 | C1-N2-C4-N5 -61° | 0.158 |
| 4 | C1-N2-C4-N5 53° | 0.246 |